Isomers of C9H17NOS (computed, gas phase, 298.15 K, from a machine-learned potential, ±0.2 kcal/mol)

isomer: ΔH relative to the lowest isomer listed (kcal/mol)
C=C[C@H](OC/C=C\SC)N(C)C: 0.0
C=C[C@H](OC/C=C/SC)N(C)C: 0.0